Electron affinities of radicals, calculated (gas phase, 298.15 K, from a machine-learned potential, ±0.4 kcal/mol)

| radical | anion | electron affinity (kcal/mol) |
| --- | --- | --- |
| C[C](Br)S(C)=O | C[C-](Br)S(C)=O | 44.6 |
| [CH2]S(=O)C(C)Br | [CH2-]S(=O)C(C)Br | 46.8 |
| C[C](Br)S(C)(=O)=O | C[C-](Br)S(C)(=O)=O | 51.7 |
| [CH2]S(=O)(=O)C(C)Br | [CH2-]S(=O)(=O)C(C)Br | 59.8 |